# Conformers (computed, gas phase, atoms numbered as in the SMILES, hydrogens last, ±0.1 kcal/mol)

## CC(C)(C)[C@H](C=O)/C=C\C(N)=O

{"conformer": "1", "shape": "C1-C2-C5-C6 -171°; C2-C5-C6-O7 -97°; C2-C5-C8-C9 -103°; C8-C9-C10-N11 -179°; C9-C10-N11-H26 6°", "delta_e_kcal_per_mol": 0.00}
{"conformer": "2", "shape": "C1-C2-C5-C6 64°; C2-C5-C6-O7 146°; C2-C5-C8-C9 -138°; C8-C9-C10-N11 -40°; C9-C10-N11-H26 -10°; hydrogen bond N11-H···O7 2.03 Å", "delta_e_kcal_per_mol": 0.51}
{"conformer": "3", "shape": "C1-C2-C5-C6 65°; C2-C5-C6-O7 -88°; C2-C5-C8-C9 -170°; C8-C9-C10-N11 176°; C9-C10-N11-H26 8°", "delta_e_kcal_per_mol": 0.81}

## C#CC[C@H](Cc1ccc(C(F)(F)F)cc1)N=O

{"conformer": "1", "shape": "C2-C3-C4-C5 -61°; C3-C4-C5-C6 -55°; C4-C5-C6-C7 -82°; C8-C9-C10-F11 -137°; C3-C4-N16-O17 1°", "delta_e_kcal_per_mol": 0.00}
{"conformer": "2", "shape": "C2-C3-C4-C5 52°; C3-C4-C5-C6 62°; C4-C5-C6-C7 -97°; C8-C9-C10-F11 28°; C3-C4-N16-O17 -141°", "delta_e_kcal_per_mol": 1.28}
{"conformer": "3", "shape": "C2-C3-C4-C5 -62°; C3-C4-C5-C6 -52°; C4-C5-C6-C7 -83°; C8-C9-C10-F11 -30°; C3-C4-N16-O17 -123°", "delta_e_kcal_per_mol": 1.43}
{"conformer": "4", "shape": "C2-C3-C4-C5 -177°; C3-C4-C5-C6 64°; C4-C5-C6-C7 -104°; C8-C9-C10-F11 -91°; C3-C4-N16-O17 -134°", "delta_e_kcal_per_mol": 1.56}
{"conformer": "5", "shape": "C2-C3-C4-C5 -177°; C3-C4-C5-C6 176°; C4-C5-C6-C7 -81°; C8-C9-C10-F11 -72°; C3-C4-N16-O17 -124°", "delta_e_kcal_per_mol": 1.79}